## Computed geometry (gas phase, Å, at the energy minimum)

### CC(=O)N1CCCC[C@@H]1C(C)(C)C, C11H21NO

34
C11H21NO
C -1.941 -0.489 -2.705
C -1.619 0.161 -1.376
O -2.413 0.926 -0.851
N -0.428 -0.171 -0.790
C 0.652 -0.804 -1.534
C 1.569 0.249 -2.164
C 1.640 1.479 -1.249
C 1.433 1.072 0.206
C -0.006 0.575 0.407
C -0.244 -0.213 1.716
C 0.474 -1.561 1.726
C -1.742 -0.461 1.888
C 0.250 0.633 2.890
H -1.917 -1.575 -2.634
H -2.938 -0.169 -2.986
H -1.236 -0.185 -3.479
H 1.219 -1.415 -0.835
H 0.243 -1.481 -2.278
H 1.201 0.535 -3.150
H 2.561 -0.184 -2.304
H 2.590 1.996 -1.378
H 0.854 2.187 -1.522
H 1.605 1.919 0.867
H 2.162 0.305 0.481
H -0.659 1.449 0.444
H 0.092 -2.214 0.940
H 0.299 -2.059 2.681
H 1.553 -1.458 1.604
H -2.137 -1.064 1.072
H -2.296 0.477 1.902
H -1.924 -0.991 2.824
H -0.207 1.624 2.876
H 1.333 0.754 2.878
H -0.021 0.153 3.832

Rotational constants (GHz): 1.022, 0.727, 0.549

### CC(=O)N1CCCCCCC1, C9H17NO

28
C9H17NO
C -0.505 -2.937 0.406
C 0.651 -1.974 0.252
O 1.705 -2.166 0.845
N 0.480 -0.885 -0.544
C 1.624 0.008 -0.704
C 1.857 0.934 0.485
C 0.736 1.914 0.832
C -0.586 1.258 1.259
C -1.669 1.223 0.174
C -1.227 0.796 -1.222
C -0.705 -0.629 -1.344
H -0.170 -3.733 1.060
H -1.370 -2.446 0.853
H -0.813 -3.359 -0.549
H 2.512 -0.608 -0.842
H 1.466 0.582 -1.618
H 2.064 0.308 1.353
H 2.770 1.498 0.279
H 0.561 2.601 -0.002
H 1.102 2.535 1.651
H -1.002 1.805 2.107
H -0.381 0.251 1.624
H -2.487 0.577 0.506
H -2.092 2.226 0.084
H -0.477 1.492 -1.600
H -2.078 0.882 -1.902
H -0.482 -0.832 -2.397
H -1.485 -1.322 -1.042

Rotational constants (GHz): 1.462, 0.980, 0.784